# Effects of one substituent (computed, isolated molecules, 298.15 K, from a machine-learned potential, ±2 kJ/mol)

## Addition of methanol to the carbonyl group with CO

substituent: molecule, product, reaction enthalpy (kJ/mol)
nitro: O=C(CBr)C[N+](=O)[O-], COC(O)(CBr)C[N+](=O)[O-], -65
carbamoyl: NC(=O)CC(=O)CBr, COC(O)(CBr)CC(N)=O, -62
amino: NCC(=O)CBr, COC(O)(CN)CBr, -59
acetamido: CC(=O)NCC(=O)CBr, COC(O)(CBr)CNC(C)=O, -56
carboxy: O=C(O)CC(=O)CBr, COC(O)(CBr)CC(=O)O, -55
nitrosooxy: O=NOCC(=O)CBr, COC(O)(CBr)CON=O, -54
ethynyl: C#CCC(=O)CBr, C#CCC(O)(CBr)OC, -53
vinyl: C=CCC(=O)CBr, C=CCC(O)(CBr)OC, -52
methoxy: COCC(=O)CBr, COCC(O)(CBr)OC, -52
hydroxy: O=C(CO)CBr, COC(O)(CO)CBr, -52
chloro: O=C(CCl)CBr, COC(O)(CCl)CBr, -51
trifluoromethyl: O=C(CBr)CC(F)(F)F, COC(O)(CBr)CC(F)(F)F, -51
dimethylamino: CN(C)CC(=O)CBr, COC(O)(CBr)CN(C)C, -51
2-thienyl: O=C(CBr)Cc1cccs1, COC(O)(CBr)Cc1cccs1, -50
phenyl: O=C(CBr)Cc1ccccc1, COC(O)(CBr)Cc1ccccc1, -48
H: CC(=O)CBr, COC(C)(O)CBr, -48
ethyl: CCCC(=O)CBr, CCCC(O)(CBr)OC, -45
cyclopropyl: O=C(CBr)CC1CC1, COC(O)(CBr)CC1CC1, -45
hydroxymethyl: O=C(CBr)CCO, COC(O)(CBr)CCO, -42
tert-butyl: CC(C)(C)CC(=O)CBr, COC(O)(CBr)CC(C)(C)C, -32

## Bond dissociation enthalpy

substituent: molecule, product, bond dissociation enthalpy (kJ/mol)
acetamido: C=C(C)CC(NC(C)=O)OC(C)=O, [CH2]C(=O)OC(CC(=C)C)NC(C)=O + [H], 412
isopropyl: C=C(C)CC(OC(C)=O)C(C)C, [CH2]C(=O)OC(CC(=C)C)C(C)C + [H], 413
H: C=C(C)CCOC(C)=O, [CH2]C(=O)OCCC(=C)C + [H], 413
aminomethyl: C=C(C)CC(CN)OC(C)=O, [CH2]C(=O)OC(CN)CC(=C)C + [H], 413
4-methoxyphenyl: C=C(C)CC(OC(C)=O)c1ccc(OC)cc1, [CH2]C(=O)OC(CC(=C)C)c1ccc(OC)cc1 + [H], 414
2-furyl: C=C(C)CC(OC(C)=O)c1ccco1, [CH2]C(=O)OC(CC(=C)C)c1ccco1 + [H], 414
methyl: C=C(C)CC(C)OC(C)=O, [CH2]C(=O)OC(C)CC(=C)C + [H], 417

substituent: molecule, product, bond dissociation enthalpy (kJ/mol)
2-furyl: CC(=O)NC(=O)Cc1ccco1, CC(=O)N[C]=O + [CH2]c1ccco1, 302
propynyl: CC#CCC(=O)NC(C)=O, [CH2]C#CC + CC(=O)N[C]=O, 321
formyl: CC(=O)NC(=O)CC=O, CC(=O)N[C]=O + [CH2]C=O, 332
chloro: CC(=O)NC(=O)CCl, CC(=O)N[C]=O + [CH2]Cl, 350
H: CC(=O)NC(C)=O, [CH3] + CC(=O)N[C]=O, 369
benzyl: CC(=O)NC(=O)CCc1ccccc1, CC(=O)N[C]=O + [CH2]Cc1ccccc1, 371